## Reaction enthalpies from bond strengths, calculated (isolated molecules, 298.15 K, bond dissociation enthalpies in kcal/mol, from a machine-learned potential, ±0.5 kcal/mol)

COCC[N+](=O)[O-] + [H][H] → CC[N+](=O)[O-] + CO: ΔH -17.1 kcal/mol
  broken: C-O in COCC[N+](=O)[O-] 86.4, H-H in [H][H] 104.1
  formed: C-H in CC[N+](=O)[O-] 102.9, O-H in CO 104.7

COOCCC(=O)OC + [H][H] → CCOOC + COC=O: ΔH -2.8 kcal/mol
  broken: C-C in COOCCC(=O)OC 95.2, H-H in [H][H] 104.1
  formed: C-H in CCOOC 102.7, C-H in COC=O 99.4